Bond dissociation enthalpies (computed, gas phase, 298.15 K, machine-learned potential, ±0.5 kcal/mol)

CN(C)CC(=O)N(C)C:

bond,radicals formed,bond dissociation enthalpy (kcal/mol)
C-N,[CH3] + C[N]CC(=O)N(C)C,78.6
C-N,C[N]C + [CH2]C(=O)N(C)C,75.9
C-C,[CH2]N(C)C + CN(C)[C]=O,76.1
C-N,CN(C)C[C]=O + C[N]C,89.0
C-N,C[N]C(=O)CN(C)C + [CH3],89.0
C-H,[CH2]N(C)CC(=O)N(C)C + [H],92.7
C-H,CN(C)[CH]C(=O)N(C)C + [H],84.3
C-H,[CH2]N(C)C(=O)CN(C)C + [H],92.5

CP(C)c1ccnnn1:

bond,radicals formed,bond dissociation enthalpy (kcal/mol)
C-P,[CH3] + C[P]c1ccnnn1,71.2
C-P,C[P]C + [c]1ccnnn1,81.0
C-H,[CH2]P(C)c1ccnnn1 + [H],97.7
C-H,CP(C)c1[c]cnnn1 + [H],111.4
C-H,CP(C)c1c[c]nnn1 + [H],106.8

CC(=O)OCCN(C)C:

bond,radicals formed,bond dissociation enthalpy (kcal/mol)
C-C,[CH3] + CN(C)CCO[C]=O,94.1
C-O,C[C]=O + CN(C)CC[O],98.1
C-O,CC([O])=O + [CH2]CN(C)C,88.9
C-C,[CH2]OC(C)=O + [CH2]N(C)C,81.2
C-N,[CH2]COC(C)=O + C[N]C,80.3
C-N,C[N]CCOC(C)=O + [CH3],78.6
C-H,[CH2]C(=O)OCCN(C)C + [H],99.7
C-H,CC(=O)O[CH]CN(C)C + [H],98.6
C-H,CC(=O)OC[CH]N(C)C + [H],90.6
C-H,[CH2]N(C)CCOC(C)=O + [H],92.6

Sc1cccc(Cl)c1:

bond,radicals formed,bond dissociation enthalpy (kcal/mol)
C-S,[SH] + Clc1c[c]ccc1,87.6
C-Cl,Sc1c[c]ccc1 + [Cl],96.6
S-H,[S]c1cccc(Cl)c1 + [H],81.1
C-H,Sc1[c]ccc(Cl)c1 + [H],113.6
C-H,Sc1c[c]cc(Cl)c1 + [H],112.9
C-H,Sc1cc[c]c(Cl)c1 + [H],115.2
C-H,Sc1[c]c(Cl)ccc1 + [H],114.6